Conformers, calculated (gas phase, atoms numbered as in the SMILES, hydrogens last, ±0.004 eV)

CCC[C@@H](O)[C@H](O)Br

conformer  shape                                                                                                                         relative energy (eV)
1          C1-C2-C3-C4 63°; C2-C3-C4-O5 61°; C3-C4-O5-H17 -172°; C3-C4-C6-O7 -66°; C4-C6-O7-H19 -39°; hydrogen bond O7-H···O5 2.22 Å     0.000
2          C1-C2-C3-C4 -58°; C2-C3-C4-O5 -177°; C3-C4-O5-H17 -172°; C3-C4-C6-O7 -64°; C4-C6-O7-H19 -38°; hydrogen bond O7-H···O5 2.22 Å  0.019
3          C1-C2-C3-C4 -68°; C2-C3-C4-O5 78°; C3-C4-O5-H17 -174°; C3-C4-C6-O7 -65°; C4-C6-O7-H19 -39°; hydrogen bond O7-H···O5 2.22 Å    0.051
4          C1-C2-C3-C4 63°; C2-C3-C4-O5 150°; C3-C4-O5-H17 -174°; C3-C4-C6-O7 -67°; C4-C6-O7-H19 -38°; hydrogen bond O7-H···O5 2.17 Å    0.080
5          C1-C2-C3-C4 -179°; C2-C3-C4-O5 64°; C3-C4-O5-H17 176°; C3-C4-C6-O7 -174°; C4-C6-O7-H19 173°                                   0.087

19
CCC[C@@H](O)[C@H](O)Br conformer 1, 0.000 eV
C -1.573 0.959 1.612
C -0.137 1.283 1.222
C 0.624 0.093 0.645
C 0.026 -0.436 -0.646
O 0.067 0.611 -1.605
C 0.842 -1.609 -1.175
O 2.097 -1.246 -1.569
Br -0.187 -2.379 -2.718
H -2.042 1.809 2.103
H -2.180 0.710 0.743
H -1.610 0.114 2.301
H -0.125 2.096 0.497
H 0.405 1.635 2.101
H 0.635 -0.725 1.372
H 1.661 0.370 0.457
H -0.999 -0.772 -0.484
H -0.422 0.310 -2.379
H 0.907 -2.438 -0.479
H 2.012 -0.384 -1.998

19
CCC[C@@H](O)[C@H](O)Br conformer 2, 0.019 eV
C -0.390 -1.490 1.690
C -0.097 -1.609 0.199
C 0.884 -0.562 -0.320
C 0.455 0.879 -0.100
O 1.453 1.694 -0.696
C -0.878 1.180 -0.773
O -0.813 1.078 -2.133
Br -1.393 3.040 -0.219
H -1.006 -2.319 2.034
H 0.534 -1.497 2.268
H -0.921 -0.569 1.930
H 0.326 -2.593 -0.007
H -1.028 -1.562 -0.369
H 1.053 -0.707 -1.388
H 1.849 -0.682 0.176
H 0.365 1.096 0.965
H 1.263 2.607 -0.453
H -1.703 0.582 -0.407
H 0.046 1.435 -2.395

19
CCC[C@@H](O)[C@H](O)Br conformer 3, 0.051 eV
C -1.628 1.765 0.379
C -0.544 1.597 -0.678
C -0.071 0.161 -0.889
C 0.693 -0.429 0.286
O -0.240 -0.813 1.285
C 1.462 -1.670 -0.149
O 0.639 -2.693 -0.525
Br 2.610 -2.217 1.407
H -1.967 2.799 0.417
H -2.489 1.136 0.151
H -1.273 1.482 1.367
H -0.919 1.968 -1.633
H 0.318 2.220 -0.426
H -0.919 -0.491 -1.110
H 0.585 0.132 -1.762
H 1.403 0.304 0.676
H 0.267 -1.093 2.056
H 2.185 -1.481 -0.934
H -0.112 -2.679 0.083

19
CCC[C@@H](O)[C@H](O)Br conformer 4, 0.080 eV
C 2.092 0.290 -0.524
C 1.026 -0.284 -1.449
C -0.222 -0.811 -0.747
C -1.005 0.251 0.017
O -2.373 -0.139 0.008
C -0.566 0.349 1.475
O -0.878 -0.772 2.189
Br -1.492 1.959 2.246
H 2.350 -0.418 0.264
H 3.001 0.519 -1.078
H 1.763 1.217 -0.052
H 0.730 0.475 -2.177
H 1.459 -1.105 -2.022
H 0.038 -1.629 -0.072
H -0.905 -1.218 -1.492
H -0.882 1.225 -0.463
H -2.878 0.582 0.402
H 0.482 0.580 1.612
H -1.739 -1.071 1.865

CCO[C@@H]1C[C@@H]2CN[C@@H](NO)[C@@H]2[C@@H]1B(O)O

conformer  shape                                                                                                                                 relative energy (eV)
1          C1-C2-O3-C4 -180°; C2-O3-C4-C5 -78°; N8-C9-N10-O11 178°; C9-N10-O11-H31 126°; C12-C13-B14-O15 10°; hydrogen bond O15-H···O11 1.87 Å   0.000
2          C1-C2-O3-C4 -84°; C2-O3-C4-C5 -78°; N8-C9-N10-O11 -166°; C9-N10-O11-H31 -129°; C12-C13-B14-O15 135°; hydrogen bond N8-H···O16 2.23 Å  0.172
3          C1-C2-O3-C4 -175°; C2-O3-C4-C5 -77°; N8-C9-N10-O11 -64°; C9-N10-O11-H31 -120°; C12-C13-B14-O15 87°; hydrogen bond O16-H···O3 1.88 Å   0.181
4          C1-C2-O3-C4 84°; C2-O3-C4-C5 -163°; N8-C9-N10-O11 -166°; C9-N10-O11-H31 -129°; C12-C13-B14-O15 -42°; hydrogen bond N8-H···O15 2.27 Å  0.289
5          C1-C2-O3-C4 -172°; C2-O3-C4-C5 -144°; N8-C9-N10-O11 -172°; C9-N10-O11-H31 -125°; C12-C13-B14-O15 91°                                  0.498

CCO[C@@H]1C[C@@H]2CN[C@@H](NO)[C@@H]2[C@H]1B(O)O

conformer  shape                                                                                                                                                                  relative energy (eV)
1          C1-C2-O3-C4 -175°; C2-O3-C4-C5 -69°; N8-C9-N10-O11 -51°; C9-N10-O11-H31 -123°; C12-C13-B14-O15 160°; hydrogen bond O15-H···O3 2.03 Å                                   0.000
2          C1-C2-O3-C4 -176°; C2-O3-C4-C5 -71°; N8-C9-N10-O11 170°; C9-N10-O11-H31 126°; C12-C13-B14-O15 -21°; hydrogen bond O15-H···O11 2.03 Å; hydrogen bond O16-H···O3 2.08 Å  0.054
3          C1-C2-O3-C4 -80°; C2-O3-C4-C5 -75°; N8-C9-N10-O11 61°; C9-N10-O11-H31 131°; C12-C13-B14-O15 160°; hydrogen bond O15-H···O3 2.05 Å                                      0.138
4          C1-C2-O3-C4 170°; C2-O3-C4-C5 -173°; N8-C9-N10-O11 -169°; C9-N10-O11-H31 -126°; C12-C13-B14-O15 89°; hydrogen bond O16-H···O11 2.19 Å                                  0.174
5          C1-C2-O3-C4 172°; C2-O3-C4-C5 -175°; N8-C9-N10-O11 -173°; C9-N10-O11-H31 49°; C12-C13-B14-O15 86°                                                                      0.364